# Conformers, calculated (gas phase, atoms numbered as in the SMILES, hydrogens last, ±0.1 kcal/mol)

## CNS(=O)(=O)[C@@H]1SC[C@@H]2N[C@H](CCl)C[C@@H]2[C@@]1(C)C(C)(C)COC

conformer: shape | energy above the lowest (kcal/mol)
- 1: C1-N2-S3-O4 -136°; N2-S3-C6-S7 -58°; N10-C11-C12-Cl13 67°; C15-C16-C18-C19 54°; C16-C18-C21-O22 178° | 0.00
- 2: C1-N2-S3-O4 -42°; N2-S3-C6-S7 -57°; N10-C11-C12-Cl13 66°; C15-C16-C18-C19 -178°; C16-C18-C21-O22 -63° | 0.35
- 3: C1-N2-S3-O4 49°; N2-S3-C6-S7 -49°; N10-C11-C12-Cl13 -62°; C15-C16-C18-C19 -173°; C16-C18-C21-O22 -171° | 0.58
- 4: C1-N2-S3-O4 -42°; N2-S3-C6-S7 -55°; N10-C11-C12-Cl13 66°; C15-C16-C18-C19 -172°; C16-C18-C21-O22 81° | 1.27
- 5: C1-N2-S3-O4 3°; N2-S3-C6-S7 52°; N10-C11-C12-Cl13 -62°; C15-C16-C18-C19 163°; C16-C18-C21-O22 58° | 2.53

## Cc1ccc([C@@H](O)COP(=O)(O)O)cc1

- 1: C4-C5-C6-O7 -33°; C5-C6-O7-H22 82°; C5-C6-C8-O9 179°; C6-C8-O9-P10 75°; C8-O9-P10-O11 23°; hydrogen bond O7-H···O11 2.12 Å; hydrogen bond O12-H···O7 2.08 Å | 0.00
- 2: C4-C5-C6-O7 132°; C5-C6-O7-H22 -46°; C5-C6-C8-O9 176°; C6-C8-O9-P10 97°; C8-O9-P10-O11 37°; hydrogen bond O13-H···O7 1.85 Å | 0.01
- 3: C4-C5-C6-O7 177°; C5-C6-O7-H22 76°; C5-C6-C8-O9 -33°; C6-C8-O9-P10 -60°; C8-O9-P10-O11 -3°; hydrogen bond O7-H···O11 1.82 Å | 0.48
- 4: C4-C5-C6-O7 141°; C5-C6-O7-H22 -63°; C5-C6-C8-O9 172°; C6-C8-O9-P10 109°; C8-O9-P10-O11 -175°; hydrogen bond O13-H···O7 1.78 Å | 0.98
- 5: C4-C5-C6-O7 139°; C5-C6-O7-H22 -64°; C5-C6-C8-O9 172°; C6-C8-O9-P10 109°; C8-O9-P10-O11 -176°; hydrogen bond O13-H···O7 1.78 Å | 0.98

## C#CCN(C)c1ccc(C(F)(F)F)c2cnc(S(C)(=O)=O)cc12

- 1: C2-C3-N4-C5 63°; C3-N4-C6-C7 112°; C8-C9-C10-F11 -1°; N16-C17-S18-C19 51° | 0.00
- 2: C2-C3-N4-C5 -64°; C3-N4-C6-C7 -112°; C8-C9-C10-F11 1°; N16-C17-S18-C19 49° | 0.15
- 3: C2-C3-N4-C5 59°; C3-N4-C6-C7 20°; C8-C9-C10-F11 -120°; N16-C17-S18-C19 49° | 0.72

## CC(=O)c1ncccc1CF

- 1: C1-C2-C4-N5 0°; C8-C9-C10-F11 1° | 0.00
- 2: C1-C2-C4-N5 -21°; C8-C9-C10-F11 112° | 3.67

## O=C(OO)[C@@H]1CCCO1

- 1: O1-C2-O3-O4 -2°; C2-O3-O4-H10 3°; O1-C2-C5-C6 80°; hydrogen bond O4-H···O1 1.85 Å | 0.00
- 2: O1-C2-O3-O4 -2°; C2-O3-O4-H10 3°; O1-C2-C5-C6 76°; hydrogen bond O4-H···O1 1.85 Å | 0.15
- 3: O1-C2-O3-O4 1°; C2-O3-O4-H10 -1°; O1-C2-C5-C6 -74°; hydrogen bond O4-H···O1 1.83 Å | 0.22
- 4: O1-C2-O3-O4 1°; C2-O3-O4-H10 -1°; O1-C2-C5-C6 -83°; hydrogen bond O4-H···O1 1.84 Å | 0.53

## C=CCC/N=C(/CP(C)C)OC

- 1: C1-C2-C3-C4 123°; C2-C3-C4-N5 -67°; C3-C4-N5-C6 98°; N5-C6-C7-P8 97°; C6-C7-P8-C9 -177° | 0.00
- 2: C1-C2-C3-C4 -130°; C2-C3-C4-N5 59°; C3-C4-N5-C6 82°; N5-C6-C7-P8 100°; C6-C7-P8-C9 -178° | 0.46
- 3: C1-C2-C3-C4 116°; C2-C3-C4-N5 180°; C3-C4-N5-C6 -86°; N5-C6-C7-P8 -100°; C6-C7-P8-C9 73° | 0.54
- 4: C1-C2-C3-C4 118°; C2-C3-C4-N5 178°; C3-C4-N5-C6 -179°; N5-C6-C7-P8 84°; C6-C7-P8-C9 33° | 1.34
- 5: C1-C2-C3-C4 121°; C2-C3-C4-N5 65°; C3-C4-N5-C6 -176°; N5-C6-C7-P8 11°; C6-C7-P8-C9 -177° | 1.50